Enthalpies of isomers (computed, isolated molecules, 298.15 K)

C9H17NO3 (±0.01 eV):

{"isomer": "CN(C)[C@@H]1CCC[C@@H](C(=O)OO)C1", "delta_h_relative_to_the_lowest_isomer_listed_ev": 0.000}
{"isomer": "CN(C)[C@@H]1CCC[C@H](C(=O)OO)C1", "delta_h_relative_to_the_lowest_isomer_listed_ev": 0.017}

C21H36O2S (±0.015 eV):

{"isomer": "O=S(=O)(C1CCCCCC1)[C@@H]1CCC[C@@H]2[C@H](CCC[C@@H]3CC[C@H]32)C1", "delta_h_relative_to_the_lowest_isomer_listed_ev": 0.095}
{"isomer": "O=S(=O)(C1CCCCCC1)[C@@H]1CCC[C@@H]2[C@H](CCC[C@H]3CC[C@@H]32)C1", "delta_h_relative_to_the_lowest_isomer_listed_ev": 0.108}
{"isomer": "O=S(=O)(C1CCCCCC1)[C@@H]1CCC[C@@H]2[C@@H](CCC[C@H]3CC[C@@H]32)C1", "delta_h_relative_to_the_lowest_isomer_listed_ev": 0.256}
{"isomer": "O=S(=O)(C1CCCCCC1)[C@@H]1CCC[C@@H]2[C@@H](CCC[C@@H]3CC[C@H]32)C1", "delta_h_relative_to_the_lowest_isomer_listed_ev": 0.000}

C13H16ClN (±0.03 eV):

{"isomer": "C/N=C(\\Cc1ccc(Cl)cc1)C1CCC1", "delta_h_relative_to_the_lowest_isomer_listed_ev": 1.365}
{"isomer": "CC(C)(C)C[C@@H](C#N)c1ccc(Cl)cc1", "delta_h_relative_to_the_lowest_isomer_listed_ev": 0.059}
{"isomer": "CC(C)CC[C@@H](Cl)c1ccc(C#N)cc1", "delta_h_relative_to_the_lowest_isomer_listed_ev": 0.000}

C6H13NO (±0.016 eV):

{"isomer": "NCCOCC1CC1", "delta_h_relative_to_the_lowest_isomer_listed_ev": 2.248}
{"isomer": "C[C@@H](CC=O)CCN", "delta_h_relative_to_the_lowest_isomer_listed_ev": 1.068}
{"isomer": "C[C@@H]1C[C@H](CN)CO1", "delta_h_relative_to_the_lowest_isomer_listed_ev": 1.112}
{"isomer": "NC[C@@H]1CCCOC1", "delta_h_relative_to_the_lowest_isomer_listed_ev": 1.144}
{"isomer": "CC(C)CN(C)C=O", "delta_h_relative_to_the_lowest_isomer_listed_ev": 0.569}
{"isomer": "CN1CCC(O)CC1", "delta_h_relative_to_the_lowest_isomer_listed_ev": 1.058}
{"isomer": "NC[C@@H]1CCC[C@H]1O", "delta_h_relative_to_the_lowest_isomer_listed_ev": 0.803}
{"isomer": "CC(C)/C=C(\\O)CN", "delta_h_relative_to_the_lowest_isomer_listed_ev": 1.149}
{"isomer": "CC(C)C[C@@H](N)C=O", "delta_h_relative_to_the_lowest_isomer_listed_ev": 0.964}
{"isomer": "CC[C@@H](C)CC(N)=O", "delta_h_relative_to_the_lowest_isomer_listed_ev": 0.000}
{"isomer": "OCC[C@@H]1CCNC1", "delta_h_relative_to_the_lowest_isomer_listed_ev": 1.155}
{"isomer": "CC[C@@H]1NCCCO1", "delta_h_relative_to_the_lowest_isomer_listed_ev": 1.032}

C7H11N5 (±0.01 eV):

{"isomer": "C(=C/[C@@H]1CCNC1)/c1nn[nH]n1", "delta_h_relative_to_the_lowest_isomer_listed_ev": 0.048}
{"isomer": "C(=C\\[C@@H]1CCNC1)/c1nn[nH]n1", "delta_h_relative_to_the_lowest_isomer_listed_ev": 0.000}

C12H13NO4 (±0.012 eV):

{"isomer": "CC(=O)N/C=C\\C(=O)OCOc1ccccc1", "delta_h_relative_to_the_lowest_isomer_listed_ev": 0.000}
{"isomer": "CC(=O)N/C=C/C(=O)OCOc1ccccc1", "delta_h_relative_to_the_lowest_isomer_listed_ev": 0.238}

C9H12O4S (±0.01 eV):

{"isomer": "C=C[C@@H](OC(C)=O)S/C=C\\CC(=O)O", "delta_h_relative_to_the_lowest_isomer_listed_ev": 0.025}
{"isomer": "C=C[C@@H](OC(C)=O)S/C=C/CC(=O)O", "delta_h_relative_to_the_lowest_isomer_listed_ev": 0.000}

C14H15NS (±0.03 eV):

{"isomer": "c1ccc2c(c1)CN[C@@H](Cc1ccsc1)C2", "delta_h_relative_to_the_lowest_isomer_listed_ev": 0.000}
{"isomer": "C/N=C(\\CCc1ccccc1)c1cccs1", "delta_h_relative_to_the_lowest_isomer_listed_ev": 0.460}
{"isomer": "CN(C)c1ccc(S)c(-c2ccccc2)c1", "delta_h_relative_to_the_lowest_isomer_listed_ev": 0.254}
{"isomer": "CS[C@@H]1CCC=C[C@H]1c1ccc(C#N)cc1", "delta_h_relative_to_the_lowest_isomer_listed_ev": 0.410}